# Effects of one substituent (computed, isolated molecules, 298.15 K, ±2 kJ/mol)

## Bond dissociation enthalpy

| substituent | molecule | product | bond dissociation enthalpy (kJ/mol) |
| --- | --- | --- | --- |
| dimethylamino | CN(C)c1cccc(CCO)c1 | CN(C)c1[c]c(CCO)ccc1 + [H] | 465.0 |
| methoxycarbonyl | COC(=O)c1cccc(CCO)c1 | COC(=O)c1[c]c(CCO)ccc1 + [H] | 474.9 |
| acetyl | CC(=O)c1cccc(CCO)c1 | CC(=O)c1[c]c(CCO)ccc1 + [H] | 467.9 |
| carbamoyl | NC(=O)c1cccc(CCO)c1 | NC(=O)c1[c]c(CCO)ccc1 + [H] | 463.7 |
| acetamido | CC(=O)Nc1cccc(CCO)c1 | CC(=O)Nc1[c]c(CCO)ccc1 + [H] | 473.3 |
| formyl | O=Cc1cccc(CCO)c1 | O=Cc1[c]c(CCO)ccc1 + [H] | 474.3 |
| methyl | Cc1cccc(CCO)c1 | Cc1[c]c(CCO)ccc1 + [H] | 470.8 |
| ethynyl | C#Cc1cccc(CCO)c1 | C#Cc1[c]c(CCO)ccc1 + [H] | 476.1 |

## Deprotonation enthalpy

| substituent | molecule | product | deprotonation enthalpy (kJ/mol) |
| --- | --- | --- | --- |
| methylsulfonyl | CS(=O)(=O)CCc1cccc(C(N)=O)c1 | CS(=O)(=O)[CH-]Cc1cccc(C(N)=O)c1 | 1494.9 |
| formyl | NC(=O)c1cccc(CCC=O)c1 | NC(=O)c1cccc(C[CH-]C=O)c1 | 1458.2 |
| methoxycarbonyl | COC(=O)CCc1cccc(C(N)=O)c1 | COC(=O)[CH-]Cc1cccc(C(N)=O)c1 | 1500.4 |
| acetyl | CC(=O)CCc1cccc(C(N)=O)c1 | CC(=O)[CH-]Cc1cccc(C(N)=O)c1 | 1471.5 |
| nitro | NC(=O)c1cccc(CC[N+](=O)[O-])c1 | NC(=O)c1cccc(C[CH-][N+](=O)[O-])c1 | 1441.1 |
| cyano | N#CCCc1cccc(C(N)=O)c1 | N#C[CH-]Cc1cccc(C(N)=O)c1 | 1510.6 |
| carboxy | NC(=O)c1cccc(CCC(=O)O)c1 | NC(=O)c1cccc(C[CH-]C(=O)O)c1 | 1487.3 |
| carbamoyl | NC(=O)CCc1cccc(C(N)=O)c1 | NC(=O)[CH-]Cc1cccc(C(N)=O)c1 | 1510.8 |